Electron affinities of radicals (computed, gas phase, 298.15 K, machine-learned potential, ±2 kJ/mol)

radical: anion; electron affinity (kJ/mol)
[CH2]C(=O)CC(=O)C=CCCN: [CH2-]C(=O)CC(=O)C=CCCN; 221
[CH2]C(=O)CC(=O)C=CCC(C)C: [CH2-]C(=O)CC(=O)C=CCC(C)C; 223
[CH2]C(=O)CC(=O)C=CCC(C)(C)C: [CH2-]C(=O)CC(=O)C=CCC(C)(C)C; 228
[CH2]C(=O)CC(=O)C=CCC(F)(F)F: [CH2-]C(=O)CC(=O)C=CCC(F)(F)F; 235
[CH2]C(=O)CC(=O)C=CCC=O: [CH2-]C(=O)CC(=O)C=CCC=O; 235
CC(=O)CC(=O)C=C[CH]C(N)=O: CC(=O)CC(=O)C=C[CH-]C(N)=O; 265
CC(=O)[CH]C(=O)C=CCCN: CC(=O)[CH-]C(=O)C=CCCN; 275
CC(=O)[CH]C(=O)C=CCC(C)C: CC(=O)[CH-]C(=O)C=CCC(C)C; 276
[CH2]C(=O)CC(=O)C=CCC(N)=O: [CH2-]C(=O)CC(=O)C=CCC(N)=O; 281
CC(=O)[CH]C(=O)C=CCC(C)(C)C: CC(=O)[CH-]C(=O)C=CCC(C)(C)C; 283
CC(=O)CC(=O)C=C[CH]C=O: CC(=O)CC(=O)C=C[CH-]C=O; 285
CC(=O)[CH]C(=O)C=CCC(F)(F)F: CC(=O)[CH-]C(=O)C=CCC(F)(F)F; 306
CC(=O)[CH]C(=O)C=CCC=O: CC(=O)[CH-]C(=O)C=CCC=O; 309
CC(=O)[CH]C(=O)C=CCC(N)=O: CC(=O)[CH-]C(=O)C=CCC(N)=O; 323
CC(=O)CC(=O)C=CCC([NH])=O: CC(=O)CC(=O)C=CCC([NH-])=O; 326